Bond strengths (calculated, gas phase, 298.15 K, some bonds left out, ±0.02 eV)

**C=CC(C)(O)C#N**

bond	radicals formed	bond dissociation enthalpy (eV)
C-C	vinyl radical, [CH]=C + C[C](O)C#N	3.785
C-C	C=C[C](O)C#N + methyl radical, [CH3]	2.961
C-O	C=C[C](C)C#N + hydroxyl radical, [OH]	3.218
C-C	C=C[C](C)O + [C]#N	4.200
C-H	[CH]=CC(C)(O)C#N + hydrogen atom, [H]	4.855
C-H	C=[C]C(C)(O)C#N + hydrogen atom, [H]	4.802
C-H	[CH2]C(O)(C#N)C=C + hydrogen atom, [H]	4.526
O-H	C=CC(C)([O])C#N + hydrogen atom, [H]	4.701

**COCNS(=O)(=O)c1cccc(OC)c1**

bond	radicals formed	bond dissociation enthalpy (eV)
C-O	methyl radical, [CH3] + COc1cccc(S(=O)(=O)NC[O])c1	3.627
C-O	methoxy radical, C[O] + [CH2]NS(=O)(=O)c1cccc(OC)c1	3.641
C-N	[CH2]OC + COc1cccc(S([NH])(=O)=O)c1	3.871
N-S	COC[NH] + COc1cccc([S](=O)=O)c1	3.214
C-S	COCN[S](=O)=O + COc1c[c]ccc1	3.690
C-O	COCNS(=O)(=O)c1c[c]ccc1 + methoxy radical, C[O]	4.456
C-O	COCNS(=O)(=O)c1cccc([O])c1 + methyl radical, [CH3]	2.928
C-H	[CH2]OCNS(=O)(=O)c1cccc(OC)c1 + hydrogen atom, [H]	4.205
C-H	CO[CH]NS(=O)(=O)c1cccc(OC)c1 + hydrogen atom, [H]	4.094
N-H	COC[N]S(=O)(=O)c1cccc(OC)c1 + hydrogen atom, [H]	4.516
C-H	COCNS(=O)(=O)c1[c]ccc(OC)c1 + hydrogen atom, [H]	4.996
C-H	COCNS(=O)(=O)c1c[c]cc(OC)c1 + hydrogen atom, [H]	4.904
C-H	COCNS(=O)(=O)c1cc[c]c(OC)c1 + hydrogen atom, [H]	4.993
C-H	[CH2]Oc1cccc(S(=O)(=O)NCOC)c1 + hydrogen atom, [H]	4.263
C-H	COCNS(=O)(=O)c1[c]c(OC)ccc1 + hydrogen atom, [H]	4.949

**CSC(OC(=O)O)(B(O)O)c1ncc(C)cc1C(N)=O**

bond	radicals formed	bond dissociation enthalpy (eV)
C-S	methyl radical, [CH3] + Cc1cnc(C([S])(OC(=O)O)B(O)O)c(C(N)=O)c1	3.173
C-S	C[S] + Cc1cnc([C](OC(=O)O)B(O)O)c(C(N)=O)c1	2.607
C-O	CS[C](B(O)O)c1ncc(C)cc1C(N)=O + [O]C(=O)O	2.911
C-O	CSC([O])(B(O)O)c1ncc(C)cc1C(N)=O + O=[C]O	4.049
C-O	CSC(O[C]=O)(B(O)O)c1ncc(C)cc1C(N)=O + hydroxyl radical, [OH]	4.855
C-B	CS[C](OC(=O)O)c1ncc(C)cc1C(N)=O + O[B]O	3.870
C-C	CS[C](OC(=O)O)B(O)O + Cc1cn[c]c(C(N)=O)c1	3.650
C-C	CSC(OC(=O)O)(B(O)O)c1nc[c]cc1C(N)=O + methyl radical, [CH3]	4.563
C-C	CSC(OC(=O)O)(B(O)O)c1[c]cc(C)cn1 + N[C]=O	4.251
C-N	CSC(OC(=O)O)(B(O)O)c1ncc(C)cc1[C]=O + amino radical, [NH2]	4.332
C-H	[CH2]SC(OC(=O)O)(B(O)O)c1ncc(C)cc1C(N)=O + hydrogen atom, [H]	4.148
O-H	CSC(OC([O])=O)(B(O)O)c1ncc(C)cc1C(N)=O + hydrogen atom, [H]	4.762
O-H	CSC(OC(=O)O)(B([O])O)c1ncc(C)cc1C(N)=O + hydrogen atom, [H]	5.022
C-H	[CH2]c1cnc(C(OC(=O)O)(SC)B(O)O)c(C(N)=O)c1 + hydrogen atom, [H]	3.904
C-H	CSC(OC(=O)O)(B(O)O)c1ncc(C)[c]c1C(N)=O + hydrogen atom, [H]	4.857
N-H	CSC(OC(=O)O)(B(O)O)c1ncc(C)cc1C([NH])=O + hydrogen atom, [H]	4.650

**OCCC1=NNCC1**

bond	radicals formed	bond dissociation enthalpy (eV)
C-O	hydroxyl radical, [OH] + [CH2]CC1=NNCC1	4.218
C-C	[CH2]O + [CH2]C1=NNCC1	3.155
C-C	[CH2]CO + [C]1=NNCC1	4.663
O-H	[O]CCC1=NNCC1 + hydrogen atom, [H]	4.647
C-H	O[CH]CC1=NNCC1 + hydrogen atom, [H]	4.122
C-H	OC[CH]C1=NNCC1 + hydrogen atom, [H]	3.691
N-H	OCCC1=N[N]CC1 + hydrogen atom, [H]	3.724
C-H	OCCC1=NN[CH]C1 + hydrogen atom, [H]	4.017
C-H	OCCC1=NNC[CH]1 + hydrogen atom, [H]	3.560

**O=C(C=CC(O)OC(F)(F)F)OC(F)(F)F**

bond	radicals formed	bond dissociation enthalpy (eV)
C-C	O=[C]OC(F)(F)F + [CH]=CC(O)OC(F)(F)F	4.568
C-C	[CH]=CC(=O)OC(F)(F)F + O[CH]OC(F)(F)F	4.394
C-O	O=C(C=C[CH]OC(F)(F)F)OC(F)(F)F + hydroxyl radical, [OH]	3.522
C-O	O=C(C=C[CH]O)OC(F)(F)F + [O]C(F)(F)F	3.438
C-O	[O]C(O)C=CC(=O)OC(F)(F)F + F[C](F)F	4.456
C-F	O=C(C=CC(O)O[C](F)F)OC(F)(F)F + fluorine atom, [F]	5.558
C-O	O=[C]C=CC(O)OC(F)(F)F + [O]C(F)(F)F	4.471
C-O	[O]C(=O)C=CC(O)OC(F)(F)F + F[C](F)F	4.299
C-F	O=C(C=CC(O)OC(F)(F)F)O[C](F)F + fluorine atom, [F]	5.509
C-H	O=C([C]=CC(O)OC(F)(F)F)OC(F)(F)F + hydrogen atom, [H]	4.947
C-H	O=C(C=[C]C(O)OC(F)(F)F)OC(F)(F)F + hydrogen atom, [H]	4.846
C-H	O=C(C=C[C](O)OC(F)(F)F)OC(F)(F)F + hydrogen atom, [H]	3.526
O-H	[O]C(C=CC(=O)OC(F)(F)F)OC(F)(F)F + hydrogen atom, [H]	4.715

**NCN=CCO**

bond	radicals formed	bond dissociation enthalpy (eV)
C-N	amino radical, [NH2] + [CH2]N=CCO	3.368
C-N	[CH2]N + [N]=CCO	3.212
C-C	[CH]=NCN + [CH2]O	3.852
C-O	[CH2]C=NCN + hydroxyl radical, [OH]	3.689
N-H	[NH]CN=CCO + hydrogen atom, [H]	4.369
C-H	N[CH]N=CCO + hydrogen atom, [H]	3.439
C-H	NCN=[C]CO + hydrogen atom, [H]	4.284
C-H	NCN=C[CH]O + hydrogen atom, [H]	3.428
O-H	NCN=CC[O] + hydrogen atom, [H]	4.706

**O=NOCC(=O)OCC(=O)O**

bond	radicals formed	bond dissociation enthalpy (eV)
N-O	[N]=O + [O]CC(=O)OCC(=O)O	1.834
C-O	[O]N=O + [CH2]C(=O)OCC(=O)O	2.288
C-C	[CH2]ON=O + O=[C]OCC(=O)O	3.896
C-O	O=[C]CON=O + [O]CC(=O)O	4.379
C-O	[O]C(=O)CON=O + [CH2]C(=O)O	3.674
C-C	[CH2]OC(=O)CON=O + O=[C]O	3.909
C-O	O=[C]COC(=O)CON=O + hydroxyl radical, [OH]	4.752
C-H	O=NOCC(=O)O[CH]C(=O)O + hydrogen atom, [H]	4.188
O-H	[O]C(=O)COC(=O)CON=O + hydrogen atom, [H]	4.857

**C#CCC(O)CC(=O)OC**

bond	radicals formed	bond dissociation enthalpy (eV)
C-C	[C]#C + [CH2]C(O)CC(=O)OC	5.499
C-C	C#C[CH2] + COC(=O)C[CH]O	3.312
C-O	C#CC[CH]CC(=O)OC + hydroxyl radical, [OH]	4.310
C-C	C#CC[CH]O + [CH2]C(=O)OC	3.729
C-C	C#CCC([CH2])O + CO[C]=O	4.189
C-O	C#CCC(O)C[C]=O + methoxy radical, C[O]	4.414
C-O	C#CCC(O)CC([O])=O + methyl radical, [CH3]	3.891
C-H	[C]#CCC(O)CC(=O)OC + hydrogen atom, [H]	5.782
C-H	C#C[CH]C(O)CC(=O)OC + hydrogen atom, [H]	3.934
C-H	C#CC[C](O)CC(=O)OC + hydrogen atom, [H]	4.106
O-H	C#CCC([O])CC(=O)OC + hydrogen atom, [H]	4.752
C-H	C#CCC(O)[CH]C(=O)OC + hydrogen atom, [H]	4.248
C-H	C#CCC(O)CC(=O)O[CH2] + hydrogen atom, [H]	4.327